Geometry, calculated (gas phase, Å, at the energy minimum)

C1CNC[C@H]2NCC[C@H]2SC1, C8H16N2S:

27
C8H16N2S
H 1.503 2.068 2.656
C 1.005 1.263 2.110
C 0.610 -1.312 -0.645
H 1.781 1.330 0.077
N -1.588 -0.917 -1.483
C -0.888 -1.327 -0.249
H 0.874 -2.334 -0.930
H -1.548 1.429 -0.024
H -0.694 -0.681 1.772
C -0.331 1.797 1.592
H 0.643 0.594 -1.657
C 0.668 -0.463 -1.911
H -0.500 -1.834 -3.088
C -1.235 -0.373 0.877
H 1.551 -0.678 -2.510
C -0.630 -0.864 -2.594
H -0.177 2.798 1.186
H -0.958 -0.144 -3.343
H 2.967 0.892 1.297
H -1.168 -2.341 0.055
H -2.306 -0.447 1.101
H 0.850 0.457 2.828
N -0.827 0.972 0.512
C 1.927 0.765 0.996
H -2.362 -1.531 -1.688
S 1.863 -1.014 0.625
H -1.030 1.894 2.435

Rotational constants (GHz): 1.440, 0.876, 0.678

CC(=O)Oc1cccnc1S(C)(=O)=O, C8H9NO4S:

23
C8H9NO4S
C 0.573 1.500 -1.721
H -2.687 -1.882 0.475
H -1.524 -3.037 1.198
C -0.241 0.230 2.922
H 0.515 0.334 -3.454
H 0.816 2.019 3.454
S -0.537 -1.698 -0.469
O 0.570 -2.594 -0.620
H 0.704 2.079 -3.752
H -2.151 -3.313 -0.459
C -0.098 -0.481 0.768
O -1.044 -0.996 -1.615
C 1.076 1.503 1.381
C -1.869 -2.569 0.284
O 1.231 0.636 -0.866
H 2.080 1.092 -3.171
C 0.734 0.575 0.414
C 1.006 1.248 -3.125
H 1.713 2.337 1.125
N -0.577 -0.666 1.990
H -0.644 0.061 3.911
C 0.577 1.323 2.664
O -0.225 2.299 -1.333

Rotational constants (GHz): 0.768, 0.699, 0.425

CC(C)(C)c1nnnc2cccc(F)c12, C11H12FN3:

27
C11H12FN3
C 1.783 -0.885 -1.235
H -1.939 2.387 -1.375
H 4.112 -2.512 0.611
H -1.748 2.306 1.602
C 3.222 -1.955 0.360
H -2.834 0.893 -1.595
H -0.395 2.680 0.537
C -0.266 0.262 -0.751
H -1.603 -0.878 1.446
H -3.038 0.127 1.299
C 1.198 -0.869 1.077
C 0.861 -0.481 -0.244
H 3.599 -1.878 -1.760
C 2.331 -1.577 1.377
N -0.357 0.499 -2.041
H -2.605 -0.974 -0.006
H -0.218 1.463 1.805
F 0.407 -0.557 2.113
H 2.514 -1.833 2.410
N 1.601 -0.593 -2.563
C -0.900 1.873 1.070
C -2.199 -0.300 0.749
N 0.575 0.068 -2.938
H -3.218 1.954 -0.229
C -1.423 0.835 0.068
C -2.411 1.561 -0.849
C 2.951 -1.614 -0.938

Rotational constants (GHz): 0.948, 0.589, 0.396

NC(=O)C/C=C/c1cccc(C=O)c1, C11H11NO2:

25
C11H11NO2
C -1.524 -2.050 -3.520
C -0.657 -1.214 -1.338
C 1.423 0.102 -2.630
H 2.049 0.708 -0.683
H -1.347 -2.048 -4.610
H 0.575 -0.673 -4.454
H 1.431 0.286 3.753
N -0.999 2.282 2.856
C 0.738 0.375 1.722
C -0.153 1.668 3.722
C 0.493 -0.618 -3.376
O 0.051 2.079 4.847
H 1.464 1.086 1.343
C 0.258 -0.489 -0.581
C -0.544 -1.278 -2.727
H 2.240 0.608 -3.122
H -0.646 -1.122 1.284
H -1.475 -1.740 -0.862
C 1.308 0.161 -1.250
H -0.150 -0.435 3.485
H -1.503 3.089 3.173
H -1.163 1.914 1.939
O -2.461 -2.651 -3.047
C 0.090 -0.435 0.877
C 0.500 0.394 3.198

Rotational constants (GHz): 1.606, 0.258, 0.236

O=C(CO)Nc1cccc(-c2ccccc2)c1, C14H13NO2:

30
C14H13NO2
C 2.098 -1.668 -0.219
H 0.168 -0.163 0.995
C -1.494 1.871 -1.144
C -1.672 2.657 3.550
H -2.264 2.021 4.210
C -1.037 1.745 2.516
C -1.009 1.357 0.060
H -2.142 2.738 -1.137
H 2.263 -0.875 0.497
C 0.878 -2.582 -2.076
H -1.510 1.676 -3.273
O -2.469 3.650 2.924
C -0.178 0.239 0.057
C 0.177 -0.365 -1.153
C 2.738 -3.799 -1.146
H 0.064 -2.521 -2.785
H 1.546 -4.485 -2.795
H -0.015 -0.290 -3.292
N -1.409 2.007 1.239
C 1.062 -1.552 -1.149
C 2.929 -2.782 -0.218
H 3.729 -2.851 0.506
C -1.140 1.270 -2.342
C -0.307 0.158 -2.353
C 1.709 -3.695 -2.075
H 3.384 -4.666 -1.145
H -2.045 2.783 1.139
H -0.858 3.096 4.129
H -2.922 4.156 3.599
O -0.273 0.870 2.880

Rotational constants (GHz): 0.979, 0.232, 0.192

O=C(Nc1ccccc1)N[C@H]1CCCc2ccccc2CC1, C19H22N2O:

44
C19H22N2O
C -1.320 -1.871 -2.586
H 1.617 -2.761 -1.082
C -1.490 -5.537 -0.343
H 0.197 -4.790 0.738
H 1.095 -2.785 0.577
H 2.318 7.227 1.058
H -3.132 -0.851 -2.046
C -1.305 -3.166 -1.822
C 0.642 -0.976 -0.458
H 0.032 3.435 0.086
C 0.460 1.702 1.072
H 3.768 6.669 2.996
H -2.178 -1.762 0.060
N 0.626 3.043 0.794
H -3.165 -6.013 -1.604
C 0.778 -2.503 -0.429
H 3.728 4.369 3.913
C 2.315 6.229 1.473
H -2.998 -3.913 -2.890
C -2.293 -4.113 -2.093
C 1.498 5.260 0.912
H -2.661 -0.085 0.128
C -0.561 -0.369 0.262
C 3.128 5.917 2.558
C -0.504 -4.599 -0.064
O 1.032 1.115 1.971
H 2.271 2.644 2.921
H -1.824 -2.030 -3.540
N -0.452 1.089 0.245
C 2.287 3.642 2.519
H -1.551 -6.446 0.239
C -0.386 -3.409 -0.788
H 0.872 5.507 0.063
C -1.925 -0.766 -0.302
C 1.477 3.960 1.428
H 1.533 -0.574 0.026
H -0.523 -0.653 1.314
H -0.633 1.527 -0.643
H 0.657 -0.596 -1.479
C 3.104 4.626 3.069
C -2.068 -0.750 -1.825
C -2.392 -5.295 -1.369
H -0.305 -1.567 -2.827
H -1.769 0.220 -2.236

Rotational constants (GHz): 1.020, 0.099, 0.094